Reaction energies (computed, isolated molecules, 298.15 K, ±0.7 kcal/mol):

| reaction | type | heat of reaction (kcal/mol) | Gibbs energy of reaction (kcal/mol) |
| --- | --- | --- | --- |
| C=CCSC=CN(C)C + C = C=CC + CSC=CN(C)C | exchange of groups with methane | 4.2 | 1.8 |
| C=CCSC=CN(C)C + Cl = C=CCSCC(Cl)N(C)C | addition of hydrogen chloride to the C=C bond | -15.0 | -3.4 |
| C=CCSC=CN(C)C + BrBr = C=CCSC(Br)C(Br)N(C)C | addition of bromine to the C=C bond | -24.5 | -12.5 |
| C=CCSC=CN(C)C + ClCl = C=CC(Cl)SC=CN(C)C + Cl | chlorination of a saturated carbon | -28.3 | -27.9 |
| C=CCSC=CN(C)C + C=CC=C = CN(C)C=CSCC1CC=CCC1 | Diels-Alder reaction with 1,3-butadiene | -39.0 | -23.8 |
| C=CCSC=CN(C)C + [H][H] = C=CCSCCN(C)C | hydrogenation of the C=C bond | -22.8 | -13.3 |
| C=CCSC=CN(C)C + C = C=C + CCSC=CN(C)C | exchange of groups with methane | 5.7 | 4.6 |
| C=CCSC=CN(C)C + O = CC(O)CSC=CN(C)C | addition of water to the C=C bond | -13.7 | -2.2 |
| FC1COCC2NCNCC12 + ClCl = FC1COC(Cl)C2NCNCC12 + Cl | chlorination of a saturated carbon | -31.7 | -31.0 |
| FC1COCC2NCNCC12 + ClCl = FC1(Cl)COCC2NCNCC21 + Cl | chlorination of a saturated carbon | -32.4 | -31.6 |
| OCCC=C(c1ccc(C(F)(F)F)cc1)C1CC1 + C = Cc1ccc(C(F)(F)F)cc1 + OCCC=CC1CC1 | exchange of groups with methane | 4.8 | 1.3 |
| OCCC=C(c1ccc(C(F)(F)F)cc1)C1CC1 + ClCl = OCCC=C(c1ccc(C(F)(F)F)c(Cl)c1)C1CC1 + Cl | chlorination of the aromatic ring | -26.3 | -25.4 |
| OCCC=C(c1ccc(C(F)(F)F)cc1)C1CC1 + Br = OCCCC(Br)(c1ccc(C(F)(F)F)cc1)C1CC1 | addition of hydrogen bromide to the C=C bond | -13.4 | -1.6 |
| OCCC=C(c1ccc(C(F)(F)F)cc1)C1CC1 + [H][H] = CC(C)C(=CCCO)c1ccc(C(F)(F)F)cc1 | opening of the three-membered ring with hydrogen | -36.2 | -28.3 |
| OCCC=C(c1ccc(C(F)(F)F)cc1)C1CC1 = C=CC=C(c1ccc(C(F)(F)F)cc1)C1CC1 + O | loss of water | 4.8 | -6.4 |
| OCCC=C(c1ccc(C(F)(F)F)cc1)C1CC1 + ClCl = OCC(Cl)C=C(c1ccc(C(F)(F)F)cc1)C1CC1 + Cl | chlorination of a saturated carbon | -30.7 | -30.0 |
| OCCC=C(c1ccc(C(F)(F)F)cc1)C1CC1 + [H][H] = OCCCC(c1ccc(C(F)(F)F)cc1)C1CC1 | hydrogenation of the C=C bond | -25.7 | -17.4 |
| OCCC=C(c1ccc(C(F)(F)F)cc1)C1CC1 + C=CC=C = OCCC1CC=CCC1(c1ccc(C(F)(F)F)cc1)C1CC1 | Diels-Alder reaction with 1,3-butadiene | -33.5 | -17.3 |
| CC(CC(C)(C)C)[N+](=O)[O-] + ClCl = CC(C)(C)CC(CCl)[N+](=O)[O-] + Cl | chlorination of a saturated carbon | -26.0 | -25.3 |
| CC(CC(C)(C)C)[N+](=O)[O-] + 3 [H][H] = CC(N)CC(C)(C)C + 2 O | reduction of the nitro group with hydrogen | -100.4 | -97.2 |
| CC(CC(C)(C)C)[N+](=O)[O-] + C = CCC(C)(C)C + CC[N+](=O)[O-] | exchange of groups with methane | 6.2 | 3.0 |
| CC(CC(C)(C)C)[N+](=O)[O-] + ClCl = CC(CC(C)(C)CCl)[N+](=O)[O-] + Cl | chlorination of a saturated carbon | -29.5 | -28.7 |
| CC(CC(C)(C)C)[N+](=O)[O-] + C = CC(C)C + CCC(C)[N+](=O)[O-] | exchange of groups with methane | 3.6 | 1.1 |